**Bonds broken and formed, computed (isolated molecules, 298.15 K, bond dissociation enthalpies in kJ/mol, from a machine-learned potential, ±1.8 kJ/mol)**

N#CCCCl + ClCl -> Cl + N#CCC(Cl)Cl; broken H-C in N#CCCCl 413, Cl-Cl in ClCl 242; formed H-Cl in Cl 431, C-Cl in N#CCC(Cl)Cl 329; ΔH 655 - 760 = -105 kJ/mol